Conformers, calculated (isolated molecules, atoms numbered as in the SMILES, hydrogens last, machine-learned potential, ±0.004 eV)

N[C@](OC(F)(F)F)(C(=O)c1nnno1)S(=O)(=O)c1nnns1

conformer: shape, relative energy (eV)
- 1: H23-N1-C2-O3 -65°; N1-C2-O3-C4 -46°; C2-O3-C4-F5 -40°; N1-C2-C8-O9 142°; C2-C8-C10-N11 22°; hydrogen bond N1-H···N11 2.05 Å, 0.000
- 2: H23-N1-C2-O3 165°; N1-C2-O3-C4 -51°; C2-O3-C4-F5 -40°; N1-C2-C8-O9 -24°; C2-C8-C10-N11 -23°, 0.054
- 3: H23-N1-C2-O3 165°; N1-C2-O3-C4 -51°; C2-O3-C4-F5 82°; N1-C2-C8-O9 -27°; C2-C8-C10-N11 -33°, 0.126
- 4: H23-N1-C2-O3 -75°; N1-C2-O3-C4 51°; C2-O3-C4-F5 -23°; N1-C2-C8-O9 132°; C2-C8-C10-N11 36°; hydrogen bond N1-H···N11 2.04 Å, 0.213
- 5: H23-N1-C2-O3 -68°; N1-C2-O3-C4 -165°; C2-O3-C4-F5 22°; N1-C2-C8-O9 -110°; C2-C8-C10-N11 -14°; hydrogen bond N1-H···N19 2.21 Å; hydrogen bond N1-H···N11 2.29 Å, 0.228

CC(=O)[C@H]1O[C@H]1C(F)F

- 1: C1-C2-C4-O5 167°; O5-C6-C7-F8 -91°, 0.000
- 2: C1-C2-C4-O5 26°; O5-C6-C7-F8 -83°, 0.053
- 3: C1-C2-C4-O5 18°; O5-C6-C7-F8 54°, 0.060

CC(=O)[C@H]1O[C@@H]1C(F)F

- 1: C1-C2-C4-O5 -14°; O5-C6-C7-F8 84°, 0.000
- 2: C1-C2-C4-O5 -13°; O5-C6-C7-F8 -171°, 0.024
- 3: C1-C2-C4-O5 59°; O5-C6-C7-F8 -54°, 0.144

O=C[C@]1(C(F)(F)F)CCCS[C@@H]2SCC[C@H]21

- 1: O1-C2-C3-C4 -141°; C2-C3-C4-F5 170°, 0.000
- 2: O1-C2-C3-C4 -146°; C2-C3-C4-F5 53°, 0.047
- 3: O1-C2-C3-C4 -146°; C2-C3-C4-F5 53°, 0.059
- 4: O1-C2-C3-C4 4°; C2-C3-C4-F5 175°, 0.127
- 5: O1-C2-C3-C4 80°; C2-C3-C4-F5 64°, 0.148